Distorted molecules: calculated positions (pm), relaxed positions (pm), forces (nN, ±0.014) and work on the way back, half of force times distance (zJ); atoms in the order of the SMILES, hydrogens last

C=C(C)C/C=C\CCl:

atom x y z x0 y0 z0 Fx Fy Fz work
C1 261.0 107.4 15.0 250.7 118.9 1.1 1.973 12.766 -8.173 120
C2 144.8 61.3 11.8 136.4 56.6 29.9 -11.453 -5.663 6.755 123
C3 124.1 -63.4 105.3 130.8 -69.4 110.7 2.250 -5.416 -1.121 21
C4 4.7 126.6 -19.0 3.5 109.5 -18.9 1.222 -15.495 -0.109 132
C5 -67.7 0.2 -140.4 -54.8 19.8 -124.1 30.101 22.931 -4.362 383
C6 -165.1 -51.2 -112.5 -161.3 -60.2 -113.5 -24.475 -13.709 9.176 11
C7 -257.0 -65.4 12.3 -247.6 -74.7 6.6 -5.793 -12.845 -16.619 80
Cl8 -221.6 -249.4 70.9 -227.3 -238.6 78.7 -0.621 2.812 -0.613 15
H9 352.2 77.7 45.6 345.7 80.0 35.1 4.081 -1.882 1.593 -24
H10 257.4 230.0 -64.1 251.9 210.1 -57.1 1.178 -5.345 3.838 63
H11 230.2 -107.9 132.8 230.4 -103.0 138.6 -2.908 0.995 -1.575 -2
H12 87.5 -55.0 212.2 72.7 -53.9 202.0 -0.740 1.022 -2.504 19
H13 64.7 -153.1 45.0 81.0 -149.1 55.3 2.180 3.671 2.909 40
H14 29.7 204.6 -66.1 18.0 209.2 -60.9 0.990 10.562 -5.394 4
H15 -61.6 118.5 64.2 -64.4 119.4 65.9 -0.142 1.064 0.746 1
H16 -3.6 14.3 -239.1 -0.6 18.4 -218.0 -2.607 -1.731 3.524 30
H17 -175.5 -120.1 -186.3 -188.6 -122.2 -198.0 -3.506 -4.152 -3.215 46
H18 -373.1 -80.2 -32.3 -353.0 -66.9 -18.3 5.199 1.704 3.182 86
H19 -228.4 -15.3 83.6 -223.8 -3.8 85.1 3.072 8.710 11.960 66

Sum of the work: 1213 zJ. Energy above the relaxed shape: 1344 zJ

NC/C=N\C(=O)CC1CCC1:

atom x y z x0 y0 z0 Fx Fy Fz work
N1 309.6 45.7 -206.1 320.3 49.9 -205.6 13.432 -6.444 7.272 60
C2 242.7 4.3 -78.2 250.7 9.0 -84.0 1.554 -2.527 -7.664 23
C3 210.0 127.0 -23.5 202.7 135.0 -16.9 -10.972 9.893 6.279 100
N4 78.6 185.2 -23.2 86.5 185.6 -27.5 9.140 -2.771 -0.889 37
C5 -14.8 128.0 -114.8 -8.6 126.2 -112.4 4.838 1.352 6.685 22
O6 8.6 115.0 -227.9 11.3 112.8 -231.3 1.084 -0.879 -7.460 15
C7 -132.1 95.0 -46.2 -139.5 93.3 -45.3 -8.753 -4.013 1.437 36
C8 -130.6 3.6 85.0 -123.3 11.8 81.5 8.187 12.874 -3.988 90
C9 -250.6 -27.3 148.6 -250.9 -43.7 148.6 -0.777 -16.661 -14.691 137
C10 -175.0 -167.5 187.7 -172.0 -172.2 182.0 -3.247 -2.845 -4.273 14
C11 -78.0 -127.1 70.1 -71.8 -133.8 70.9 2.309 -8.704 -0.920 36
H12 378.4 -31.6 -246.5 369.3 -28.5 -246.4 -3.800 3.611 1.729 23
H13 244.2 69.6 -260.8 251.6 82.2 -272.6 -9.367 3.283 -9.127 40
H14 314.6 -40.2 -23.0 321.9 -40.6 -18.1 3.487 -2.536 3.089 21
H15 171.9 -69.5 -110.7 166.5 -58.8 -100.9 -1.940 0.029 1.308 12
H16 275.8 183.6 51.5 275.7 190.1 41.6 -1.063 -1.749 -2.483 7
H17 -183.3 187.4 -16.6 -188.5 188.1 -21.8 -0.097 -0.179 -0.397 1
H18 -196.3 35.2 -119.2 -201.0 40.4 -118.1 0.647 1.678 1.230 4
H19 -62.6 73.9 150.4 -63.8 66.9 154.4 -1.720 -2.615 -0.766 9
H20 -350.5 -62.3 74.4 -328.1 -63.2 74.2 4.839 1.673 2.441 53
H21 -291.6 8.5 217.8 -294.0 13.2 230.7 -8.612 10.181 16.145 138
H22 -231.5 -272.9 174.8 -223.8 -267.3 172.8 1.909 4.089 0.797 18
H23 -122.8 -161.5 277.7 -126.0 -166.1 280.4 0.804 0.160 2.685 2
H24 33.8 -156.4 86.1 34.0 -152.4 88.8 -3.092 1.422 -0.706 2
H25 -116.4 -180.9 -26.0 -100.0 -177.7 -24.9 1.212 1.675 2.264 14

Sum of the work: 913 zJ. Energy above the relaxed shape: 891 zJ